Fish of single atoms of N, N14, calculated:

Start (Å):
N (2.86, 0.73, -0.01); N (1.54, 1.28, 0.00); N (0.26, 1.98, 0.06); N (-0.81, 1.22, -0.01); N (-1.98, 0.42, 0.11); N (-3.08, -0.61, 0.07); N (-4.03, -1.48, -0.07); N (-4.07, -0.08, 0.08); N (-4.16, 1.40, 0.02); N (-3.10, 0.66, -0.04); N (-1.07, -1.28, -0.10); N (0.29, -1.91, 0.12); N (1.45, -1.31, 0.03); N (2.77, -0.64, 0.06)

Relaxed: 2 N3 and 4 N2
Energy released: 1078 kcal/mol, ±2%

* * *

Heart of single atoms of Li, Li20:

Start (Å):
Li (-0.03, 1.87, -0.03); Li (0.91, 3.53, -0.03); Li (2.51, 4.57, 0.01); Li (4.33, 4.49, 0.00); Li (5.75, 3.27, -0.00); Li (6.15, 1.41, -0.05); Li (5.70, -0.32, -0.01); Li (4.52, -1.79, 0.03); Li (3.08, -3.11, 0.03); Li (1.74, -4.33, -0.01); Li (0.38, -5.73, 0.05); Li (-1.65, -4.40, -0.02); Li (-2.99, -3.13, -0.09); Li (-4.41, -1.82, -0.01); Li (-5.69, -0.21, -0.07); Li (-6.22, 1.40, 0.04); Li (-5.69, 3.23, 0.08); Li (-4.41, 4.39, -0.02); Li (-2.42, 4.55, 0.06); Li (-0.80, 3.63, -0.08)

Relaxed: Li20
Energy released: 30.7 eV, ±2%

Heated to 2200 K, 1.5 ps at each temperature: Li13, 2 Li2 and 3 Li

* * *

House of single atoms of O and P, P8O8:

Start (Å):
P -3.27 0.11 0.06
P -1.76 0.06 0.01
P -0.20 -0.01 -0.01
O 1.38 0.13 -0.01
O 2.91 -0.05 -0.01
P 3.26 1.11 -0.13
O 3.34 2.71 0.07
P 3.30 4.11 0.05
O 2.34 5.41 0.03
P 1.33 6.48 0.02
P 0.14 7.50 -0.05
O -0.99 6.82 0.03
O -2.03 5.58 0.04
O -3.19 4.62 0.05
O -3.37 3.15 0.09
P -3.29 1.58 0.02

Relaxed: P4O4, P4O2 and O2
Energy released: 53.9 eV, ±2%

Relaxed positions (Å):
P -2.01 0.15 2.00
P -0.58 -0.61 0.09
P -0.03 0.99 1.48
O 0.20 2.38 0.96
O 0.50 1.01 -1.70
P 0.73 2.44 -1.43
O 2.29 2.55 -0.92
P 3.04 3.54 0.12
O 1.96 4.78 0.17
P 1.40 5.42 1.57
P 0.37 7.20 0.70
O 0.58 7.14 -0.77
O -1.79 4.88 0.00
O -1.85 4.92 -1.20
O -2.61 1.87 -0.77
P -2.28 0.64 -0.04

Heated to 2200 K, 1.5 ps at each temperature: P8O6 and O2 (oxygen)

* * *

House of single atoms of S, S16:

Start (Å):
S -4.31 0.02 -0.03
S -2.24 0.01 0.01
S -0.23 -0.09 -0.01
S 1.72 -0.02 -0.17
S 3.84 -0.01 -0.01
S 4.34 1.42 0.06
S 4.36 3.38 0.14
S 4.41 5.52 0.05
S 3.05 7.00 0.05
S 1.68 8.52 0.15
S 0.20 9.81 0.05
S -1.25 8.82 0.10
S -2.60 7.31 0.08
S -4.05 5.82 -0.00
S -4.32 3.99 0.08
S -4.37 1.99 0.06

Relaxed: S7 and 3 S3
Energy released: 428 kcal/mol, ±2%

* * *

Pair of linked rings of single atoms of N, N24:

Start (Å):
N (2.57, -0.07, -0.07); N (2.17, 1.19, -0.04); N (1.25, 2.18, -0.05); N (0.04, 2.42, 0.01); N (-1.36, 2.27, 0.05); N (-2.13, 1.15, -0.05); N (-2.39, 0.09, 0.08); N (-2.20, -1.27, 0.09); N (-1.26, -2.15, -0.03); N (0.02, -2.48, -0.04); N (1.21, -2.11, 0.01); N (2.17, -1.26, -0.16); N (5.17, -0.07, 0.12); N (4.63, -0.01, 1.21); N (3.73, 0.00, 2.05); N (2.53, 0.02, 2.33); N (1.23, 0.11, 2.12); N (0.37, 0.02, 1.24); N (0.16, 0.03, -0.07); N (0.43, -0.03, -1.23); N (1.22, 0.05, -2.18); N (2.60, 0.11, -2.47); N (3.75, -0.14, -2.06); N (4.71, -0.07, -1.25)

Relaxed: 4 N3 and 6 N2
Energy released: 986 kcal/mol, ±2%

Relaxed positions (Å):
N (2.60, -1.75, -0.75); N (2.86, 1.62, -0.54); N (2.16, 2.54, -0.27); N (1.46, 3.44, -0.01); N (-2.88, 1.83, -0.70); N (-3.67, 2.58, -0.57); N (-3.67, -1.03, 1.31); N (-4.47, -1.25, 0.58); N (-1.63, -3.57, 0.55); N (-0.56, -3.57, 1.05); N (0.50, -3.57, 1.55); N (3.08, -1.69, 0.23); N (6.75, 0.71, 0.27); N (5.81, 0.51, 0.79); N (4.26, -0.69, 3.41); N (3.54, 0.07, 2.90); N (2.81, 0.84, 2.37); N (-0.07, 0.61, 0.81); N (-0.35, -0.45, 0.91); N (0.12, 1.30, -2.42); N (-0.42, 0.58, -3.05); N (3.20, 0.87, -3.38); N (4.12, 0.29, -2.92); N (5.04, -0.29, -2.47)

Heated to 2200 K, 1.5 ps at each temperature: 2 N3 and 9 N2

* * *

Tree of single atoms of S, S12:

Start (Å):
S -0.08 -0.01 -0.01
S 0.06 2.19 0.03
S -0.04 4.28 -0.02
S 0.04 6.42 0.04
S -0.02 8.68 0.06
S 0.09 10.83 0.04
S -4.63 4.55 0.04
S -2.39 3.94 -0.03
S 2.39 3.98 0.06
S 4.63 4.64 -0.04
S -3.12 8.58 0.04
S 3.11 8.57 0.04

Relaxed: S6 and 2 S3
Energy released: 13.7 eV, ±2%

Relaxed positions (Å):
S 0.85 2.31 -1.39
S -0.97 3.15 -1.54
S -1.14 6.28 0.50
S 0.34 6.33 1.74
S 0.19 9.73 0.16
S 0.26 9.49 -1.74
S -3.54 3.44 0.38
S -1.86 2.52 0.29
S 1.87 3.87 -0.35
S 3.58 3.15 0.12
S -1.46 9.24 1.02
S 1.93 7.16 1.07